# Electron affinities of radicals (computed, gas phase, 298.15 K, ±1.8 kJ/mol)

radical: anion | electron affinity (kJ/mol)
- COC(C[NH])OC: COC(C[NH-])OC | 84.3